**Reaction enthalpies from bond strengths (calculated, gas phase, 298.15 K, bond dissociation enthalpies in kJ/mol, from a machine-learned potential, ±2 kJ/mol)**

C=CCC(=NO)S(C)(=O)=O + OO (hydrogen peroxide) -> C=CCC(O)=NO + CS(=O)(=O)O
Broken: C-S in C=CCC(=NO)S(C)(=O)=O 303.5, O-O in OO (hydrogen peroxide) 209.5
Formed: C-O in C=CCC(O)=NO 471.5, S-O in CS(=O)(=O)O 378.3
ΔH = 513.0 - 849.8 = -336.8 kJ/mol

C=CCC(=NO)c1ccc(N)cc1 + O (water) -> C=CO (vinyl alcohol) + CC(=NO)c1ccc(N)cc1
Broken: C-C in C=CCC(=NO)c1ccc(N)cc1 369.7, O-H in O (water) 496.4
Formed: C-O in C=CO (vinyl alcohol) 458.8, C-H in CC(=NO)c1ccc(N)cc1 376.2
ΔH = 866.1 - 835.0 = 31.1 kJ/mol

C=CCC(=NO)c1ccccc1 + [H][H] (hydrogen) -> CC(=NO)c1ccccc1 + C=C (ethylene)
Broken: C-C in C=CCC(=NO)c1ccccc1 368.4, H-H in [H][H] (hydrogen) 435.4
Formed: C-H in CC(=NO)c1ccccc1 375.2, C-H in C=C (ethylene) 462.1
ΔH = 803.8 - 837.3 = -33.5 kJ/mol